Bond dissociation enthalpies of CS(=O)C1CC(=O)OC1=O (computed, gas phase, 298.15 K, ±0.5 kcal/mol):

bond	radicals formed	bond dissociation enthalpy (kcal/mol)
C-S	[CH3] + O=[S]C1CC(=O)OC1=O	56.2
C-S	C[S]=O + O=C1[CH]CC(=O)O1	45.9
C-H	[CH2]S(=O)C1CC(=O)OC1=O + [H]	102.1
C-H	CS(=O)[C]1CC(=O)OC1=O + [H]	92.5
C-H	CS(=O)C1[CH]C(=O)OC1=O + [H]	94.3